# Isomers (calculated, gas phase, 298.15 K)

## C7H8O3S (±0.009 eV)

isomer	relative enthalpy (eV)
C[S@](=O)[C@H]1O[C@H]1c1ccco1	0.136
C[S@](=O)[C@@H]1O[C@@H]1c1ccco1	0.126
C[S@](=O)[C@@H]1O[C@H]1c1ccco1	0.051
C[S@](=O)[C@H]1O[C@@H]1c1ccco1	0.000

## C16H25N3O4S (±0.015 eV)

isomer	relative enthalpy (eV)
CN(C)[C@H](O)[C@]12CSCC[C@@H]1C[C@@]2(C)OCOC(=O)c1ccn[nH]1	0.518
CN(C)[C@H](O)[C@@]12CSCC[C@H]1C[C@]2(C)OCOC(=O)c1ccn[nH]1	0.503
CN(C)[C@H](O)[C@]12CSCC[C@H]1C[C@]2(C)OCOC(=O)c1ccn[nH]1	0.054
CN(C)[C@H](O)[C@]12CSCC[C@H]1C[C@@]2(C)OCOC(=O)c1ccn[nH]1	0.000

## C5H4O6 (±0.02 eV)

isomer	relative enthalpy (eV)
CC(=O)OC(=O)C(=O)C(=O)O	0.047
O=C(O)CC(=O)C(=O)C(=O)O	0.000

## C10H13NO (±0.01 eV)

isomer	relative enthalpy (eV)
C=C[C@H](N/C=C\C)c1ccco1	0.008
C=C[C@H](N/C=C/C)c1ccco1	0.000